## Calculated geometry (isolated molecules, Å, at the energy minimum)

23
C8H11NO2S
H -2.757 2.407 -0.824
C 2.741 0.293 -0.274
H -1.666 -2.264 2.112
N -1.601 -3.409 0.346
H 0.822 0.899 -1.986
C -2.062 1.582 -0.873
C -0.776 -1.133 0.528
H -2.471 0.583 -0.906
C -1.350 -2.209 1.085
C 0.349 0.792 -1.003
H 3.177 0.718 -1.180
S -0.233 -0.944 -1.094
H 2.603 -0.774 -0.453
C -0.751 1.812 -0.907
O -2.148 -4.331 0.941
C 1.225 1.636 1.167
C 1.432 0.954 0.037
H 2.009 1.729 1.905
H 3.447 0.421 0.542
H -0.395 2.837 -0.876
H 0.281 2.119 1.376
O -1.254 -3.441 -0.834
H -0.622 -0.277 1.171
SMILES: C=C[C@H](S/C=C\[N+](=O)[O-])C(=C)C

19
C6H6F3NO2S
F -0.838 1.274 -3.359
O 1.996 -0.963 4.325
N 1.557 -1.087 3.188
C -0.684 1.773 -2.132
C -1.236 -0.423 -1.096
H -2.233 -0.142 -0.785
H 0.071 -1.978 -1.662
C -0.232 0.679 -1.178
F 0.208 2.761 -2.207
H -1.667 -2.474 -1.275
H 0.721 0.314 -1.558
C 0.633 0.076 1.305
S 0.053 1.464 0.454
F -1.849 2.307 -1.761
H 1.287 1.012 3.147
H 0.544 -0.891 0.826
O 1.453 -2.148 2.587
C -0.927 -1.692 -1.356
C 1.142 0.138 2.536
SMILES: C=C[C@H](S/C=C/[N+](=O)[O-])C(F)(F)F

19
C6H6F3NO2S
H 1.807 -1.611 -0.692
H -0.740 0.946 0.082
H -3.012 1.069 0.962
F 1.528 1.033 1.191
O -4.334 -0.798 1.779
C -2.465 0.146 0.896
C -1.217 0.037 0.424
H 1.013 1.887 -2.741
H 1.716 2.021 -1.041
H 0.544 -0.449 -2.439
C 2.112 -0.049 0.661
F 2.365 -0.894 1.658
F 3.291 0.339 0.163
S -0.281 -1.407 0.288
C 1.257 1.410 -1.804
O -2.650 -2.092 1.300
N -3.201 -0.993 1.359
C 1.007 0.112 -1.637
C 1.261 -0.708 -0.410
SMILES: C=C[C@H](S/C=C\[N+](=O)[O-])C(F)(F)F